# Calculated electron affinities of radicals (gas phase, 298.15 K, ±0.5 kcal/mol)

radical: anion; electron affinity (kcal/mol)
CS(=O)[C]1C=C1C(F)(F)F: CS(=O)[C-]1C=C1C(F)(F)F; 41.9
[CH2]S(=O)C1C=C1C(F)(F)F: [CH2-]S(=O)C1C=C1C(F)(F)F; 46.7